Proton affinities (computed, isolated molecules, 298.15 K, from a machine-learned potential, ±0.6 kcal/mol)

**O=[N+]([O-])Nc1ccc(CO)cc1**

| ion formed | atom | proton affinity (kcal/mol) |
| --- | --- | --- |
| O=[N+]([O-])Nc1ccc(C[OH2+])cc1 | O | 187.8 |

**CCc1cc2cccc(OC)c2[nH]1**

| ion formed | atom | proton affinity (kcal/mol) |
| --- | --- | --- |
| CCc1cc2cccc([OH+]C)c2[nH]1 | O | 190.2 |